Distorted molecules, calculated positions (Å) and forces (kcal/mol/Å, ±0.2). Atoms in the order of the SMILES, hydrogens last

NC(=O)C(=C=O)CF

Energy above the relaxed shape: 16.7 kcal/mol

{"atoms": ["N", "C", "O", "C", "C", "O", "C", "F", "H", "H", "H", "H"],
 "positions": [[0.183, -1.776, 0.307], [0.941, -0.742, -0.167], [2.092, -0.87, -0.539], [0.226, 0.551, -0.231], [0.982, 1.605, -0.521], [1.619, 2.525, -0.786], [-1.233, 0.717, 0.003], [-1.617, 0.398, 1.607], [0.69, -2.628, 0.476], [-0.58, -1.569, 0.929], [-1.804, 0.008, -0.593], [-1.563, 1.73, -0.218]],
 "forces": [[1.2, 2.4, -0.8], [0.8, -7.8, 0.7], [-1.0, 2.3, -0.7], [-21.9, -5.5, 12.9], [6.2, 12.9, 0.6], [-4.2, -6.9, 1.0], [6.9, -7.7, 41.4], [20.4, 15.2, -86.8], [0.1, 0.6, -0.3], [-1.4, 1.5, 1.2], [-3.8, -4.8, 16.8], [-3.2, -2.3, 13.9]]}

COC(=O)CCC(N)=O

Energy above the relaxed shape: 4.4 kcal/mol

{"atoms": ["C", "O", "C", "O", "C", "C", "C", "N", "O", "H", "H", "H", "H", "H", "H", "H", "H", "H"],
 "positions": [[-1.205, 1.509, 2.431], [-0.607, 0.282, 1.99], [-0.568, 0.123, 0.664], [-1.0, 0.942, -0.114], [0.053, -1.198, 0.292], [0.188, -1.401, -1.212], [1.369, -0.636, -1.784], [1.107, 0.641, -2.162], [2.469, -1.147, -1.891], [-2.229, 1.577, 2.075], [-1.173, 1.475, 3.512], [-0.639, 2.357, 2.055], [-0.579, -1.974, 0.727], [1.02, -1.28, 0.791], [0.379, -2.451, -1.414], [-0.737, -1.107, -1.706], [1.971, 1.269, -2.443], [0.261, 1.081, -1.84]],
 "forces": [[0.2, 0.1, -1.2], [-0.2, 0.1, 0.2], [0.3, 0.1, -0.3], [0.0, -0.2, 0.2], [-0.1, -0.1, 0.8], [-1.0, 1.2, -0.9], [2.6, 1.8, -0.4], [57.6, 42.1, -20.3], [0.8, -1.2, 0.2], [0.0, 0.0, 0.2], [0.0, -0.1, 0.5], [-0.2, -0.1, 0.2], [0.1, 0.2, -0.2], [-0.2, 0.1, 0.0], [0.2, -0.1, -0.1], [0.2, -0.3, 0.2], [-61.2, -45.2, 20.9], [0.6, 1.7, 0.1]]}

COCC(=N)OCBr

Energy above the relaxed shape: 13.1 kcal/mol

{"atoms": ["C", "O", "C", "C", "N", "O", "C", "Br", "H", "H", "H", "H", "H", "H", "H", "H"],
 "positions": [[-1.65, -2.343, -0.731], [-1.397, -1.045, -0.237], [0.008, -0.727, -0.429], [0.154, 0.657, 0.25], [-0.72, 1.436, 0.721], [1.462, 0.998, 0.188], [1.74, 2.285, 0.694], [3.636, 2.559, 0.52], [-1.349, -2.43, -1.778], [-2.719, -2.514, -0.649], [-1.117, -3.097, -0.145], [0.332, -0.747, -1.337], [0.571, -1.426, 0.278], [-1.626, 0.979, 0.669], [1.236, 3.053, 0.116], [1.485, 2.359, 1.745]],
 "forces": [[-3.8, -0.6, -0.3], [28.0, 1.6, -22.1], [-69.1, 4.8, 207.1], [6.4, -10.3, -28.5], [1.7, -8.7, 2.8], [1.9, 3.4, 2.5], [0.7, 0.3, 1.0], [0.0, 0.2, 0.1], [-1.0, -1.0, 0.0], [0.0, -0.8, -0.1], [0.4, -0.3, 0.0], [41.1, -3.5, -131.1], [-5.9, 14.6, -29.5], [-0.6, 0.5, -1.6], [0.1, -0.4, 0.1], [0.2, 0.1, -0.3]]}

CP(C)NC(=O)Nc1ccncc1

Energy above the relaxed shape: 49.9 kcal/mol

{"atoms": ["C", "P", "C", "N", "C", "O", "N", "C", "C", "C", "N", "C", "C", "H", "H", "H", "H", "H", "H", "H", "H", "H", "H", "H", "H"],
 "positions": [[0.443, 1.124, 3.571], [-0.628, 0.952, 2.102], [-2.239, 0.72, 2.931], [-0.262, -0.424, 1.436], [0.085, -1.119, 0.376], [0.309, -2.296, 0.183], [0.158, -0.14, -0.584], [0.493, -0.295, -1.927], [0.82, -1.508, -2.53], [1.133, -1.497, -3.885], [1.147, -0.412, -4.663], [0.83, 0.739, -4.064], [0.501, 0.853, -2.725], [0.288, 0.308, 4.278], [1.486, 1.137, 3.26], [0.219, 2.068, 4.068], [-2.993, 0.455, 2.193], [-2.191, -0.061, 3.691], [-2.535, 1.655, 3.406], [-0.31, -1.417, 2.295], [-0.052, 0.799, -0.28], [0.831, -2.422, -1.964], [1.39, -2.429, -4.37], [0.837, 1.621, -4.691], [0.253, 1.818, -2.305]],
 "forces": [[1.5, -7.2, -3.7], [-22.0, 112.5, 18.3], [2.5, -6.9, -3.4], [-9.6, -202.8, 176.5], [18.2, 26.7, -95.5], [-7.2, 6.9, 26.4], [13.3, -7.4, -53.2], [-1.2, 5.4, 1.6], [0.3, 0.1, -1.1], [-0.2, 0.5, 0.6], [0.2, -1.1, -0.1], [-0.4, 0.3, 0.6], [0.6, -1.2, -1.8], [0.4, -1.9, 0.8], [0.4, 0.3, 0.4], [-1.4, -0.5, -1.8], [-0.5, 0.2, 0.0], [-0.1, -1.9, 0.7], [2.1, 0.1, -0.8], [2.5, 77.2, -61.1], [0.5, 0.5, -2.6], [0.1, -0.5, -0.4], [0.0, 0.0, -0.1], [0.2, 0.3, -0.3], [-0.1, 0.5, 0.3]]}

CCCNC(=O)CN

Energy above the relaxed shape: 13.9 kcal/mol

{"atoms": ["C", "C", "C", "N", "C", "O", "C", "N", "H", "H", "H", "H", "H", "H", "H", "H", "H", "H", "H", "H"],
 "positions": [[-1.357, -1.08, 1.913], [-1.303, 0.438, 1.667], [-1.321, 0.797, 0.172], [-0.266, 0.303, -0.6], [1.018, 0.897, -0.548], [1.218, 1.936, -0.028], [2.101, 0.153, -1.357], [1.531, -0.9, -2.195], [-1.359, -1.296, 2.951], [-0.578, -1.624, 1.409], [-2.349, -1.441, 1.492], [-0.352, 0.837, 2.093], [-2.119, 0.966, 2.215], [-2.221, 0.42, -0.244], [-1.301, 1.876, 0.088], [-0.259, -0.602, -1.004], [2.587, 0.936, -1.897], [2.785, -0.247, -0.599], [2.304, -1.661, -2.373], [1.249, -0.608, -3.061]],
 "forces": [[-48.8, 16.1, -31.6], [24.8, 1.5, 13.0], [-14.6, 16.8, 33.7], [77.9, 10.2, -6.8], [-55.0, -68.3, -43.4], [17.3, 56.3, 34.8], [-25.6, -0.9, 16.2], [75.8, -78.4, 56.0], [3.2, -7.0, 21.7], [9.8, -2.1, -2.9], [25.4, 3.5, 11.4], [-13.9, -4.3, -5.9], [9.7, -10.3, -12.8], [-23.7, -4.0, -11.0], [-4.3, 6.4, -1.3], [-4.3, -16.6, -5.2], [14.2, 10.4, -9.1], [-1.4, -2.2, -9.5], [-49.2, 45.8, 9.6], [-17.4, 27.3, -57.0]]}

CC(=O)N[C@H]1O[C@@H]1CCO

Energy above the relaxed shape: 36.6 kcal/mol

{"atoms": ["C", "C", "O", "N", "C", "O", "C", "C", "C", "O", "H", "H", "H", "H", "H", "H", "H", "H", "H", "H", "H"],
 "positions": [[3.081, 1.029, -0.881], [1.571, 0.656, -0.684], [0.821, 1.473, -0.27], [1.285, -0.609, -0.934], [-0.006, -1.004, -0.598], [-0.1, -2.378, 0.027], [-0.654, -1.037, 0.676], [-2.062, -0.878, 0.906], [-2.279, 0.593, 1.023], [-2.05, 1.343, -0.116], [3.127, 1.768, -1.633], [3.533, 1.356, -0.028], [3.658, 0.14, -1.248], [1.981, -1.244, -1.266], [-0.672, -1.053, -1.536], [0.057, -0.819, 1.398], [-2.619, -1.343, 0.069], [-2.287, -1.417, 1.836], [-3.463, 0.747, 1.25], [-1.797, 1.096, 1.888], [-1.14, 1.421, -0.124]],
 "forces": [[-36.7, -69.4, -54.3], [117.9, 6.4, -7.7], [-58.3, 42.8, 22.5], [-5.3, -0.7, 18.2], [-60.1, -92.2, -84.4], [-15.0, 75.6, 6.7], [59.6, -58.1, -35.4], [-10.1, -21.1, -2.9], [-113.0, 40.8, 44.9], [-52.4, -11.6, -9.3], [2.6, 21.9, -17.4], [18.8, 22.3, 55.9], [-10.1, 17.0, 6.1], [-1.9, -6.5, 0.7], [16.2, 10.8, 37.2], [16.4, 13.4, 43.6], [2.7, 10.8, 11.1], [-7.7, 7.4, -4.3], [60.0, -8.6, -8.5], [1.9, -18.0, -6.1], [74.6, 17.1, -16.6]]}

C[Si](C)(C)[C@@H]1CC[C@@H](F)CC1

Energy above the relaxed shape: 130.7 kcal/mol

{"atoms": ["C", "Si", "C", "C", "C", "C", "C", "C", "F", "C", "C", "H", "H", "H", "H", "H", "H", "H", "H", "H", "H", "H", "H", "H", "H", "H", "H", "H", "H", "H"],
 "positions": [[-1.894, 2.111, -0.83], [-0.905, 1.387, 0.547], [-1.899, 0.938, 1.935], [0.384, 2.37, 1.129], [-0.332, -0.269, -0.118], [0.543, -1.244, 0.711], [1.069, -2.446, 0.376], [1.997, -2.178, -0.851], [2.233, -3.443, -1.441], [0.995, -1.361, -2.021], [0.597, -0.133, -1.431], [-2.728, 1.483, -1.063], [-1.41, 2.22, -1.696], [-2.414, 3.102, -0.491], [-1.439, 0.581, 2.824], [-2.465, 1.759, 2.41], [-2.816, 0.22, 1.73], [1.222, 2.667, 0.18], [0.029, 3.354, 1.491], [1.008, 1.995, 1.796], [-1.137, -0.888, -0.297], [-0.159, -1.326, 1.693], [1.42, -0.384, 1.239], [1.754, -3.035, 1.053], [0.337, -2.993, 0.004], [2.855, -1.647, -0.735], [0.293, -2.032, -2.307], [1.765, -1.328, -2.895], [-0.083, 0.357, -2.183], [1.335, 0.416, -1.058]],
 "forces": [[-67.9, 38.7, 87.9], [-24.3, -57.9, -47.3], [-110.2, -18.1, 41.4], [57.3, 121.6, -107.1], [94.5, -32.8, -42.3], [-48.8, 220.6, 211.1], [169.2, -45.2, -49.7], [-143.7, -45.6, -68.6], [14.8, 15.8, 7.6], [170.1, -52.0, 21.6], [-159.1, 17.4, -18.1], [-13.4, -15.8, 1.3], [49.1, 20.0, -75.0], [26.8, -34.3, -16.7], [22.4, -19.2, 9.6], [4.2, 8.8, -12.5], [46.0, 23.6, 1.7], [-58.0, -16.5, 56.4], [4.2, -9.2, -4.2], [58.3, -44.1, 75.4], [-56.5, -21.7, -25.0], [37.2, -5.9, -37.2], [-41.5, -61.0, -32.9], [-30.9, 19.1, 2.3], [-72.4, -75.7, -36.6], [59.3, 29.3, 15.0], [-56.9, -44.5, -13.5], [-33.5, 12.0, 28.3], [25.9, 10.9, 11.9], [77.9, 61.7, 15.4]]}

C=C[C@H](OC(C)=O)C(C)(C)C

Energy above the relaxed shape: 138.7 kcal/mol

{"atoms": ["C", "C", "C", "O", "C", "C", "O", "C", "C", "C", "C", "H", "H", "H", "H", "H", "H", "H", "H", "H", "H", "H", "H", "H", "H", "H", "H"],
 "positions": [[-1.981, 1.715, -1.425], [-1.125, 1.41, -0.606], [-0.424, 0.186, -0.265], [-0.54, -0.392, 1.136], [-1.776, -0.939, 1.312], [-2.008, -1.39, 2.632], [-2.59, -1.256, 0.359], [1.202, -0.138, -0.567], [1.504, 0.536, -1.946], [1.716, -1.448, -0.339], [1.94, 1.052, 0.51], [-2.422, 2.666, -1.409], [-2.324, 0.968, -2.068], [-0.574, 2.238, 0.075], [-0.947, -0.727, -0.955], [-1.211, -2.168, 2.974], [-2.881, -1.792, 2.804], [-1.829, -0.499, 3.294], [2.388, 0.324, -2.193], [1.02, -0.147, -2.692], [1.246, 1.364, -2.246], [1.131, -2.03, -0.994], [2.711, -1.505, -0.415], [1.465, -1.751, 0.658], [1.595, 1.958, 0.432], [1.648, 0.672, 1.465], [2.915, 0.892, 0.353]],
 "forces": [[-105.6, 22.4, -95.5], [197.0, 35.2, 198.2], [35.0, -182.9, -61.6], [-50.4, 37.5, -35.9], [-41.9, -47.5, -130.5], [134.5, 31.5, 76.8], [68.4, 43.0, 78.3], [-41.0, 235.1, 25.3], [-101.7, -240.6, 72.2], [-81.8, -14.0, 28.5], [-60.8, -167.6, -6.6], [-8.2, 26.2, -11.1], [-22.5, -21.0, -23.8], [-43.1, -27.2, -30.7], [26.7, 53.7, 38.3], [-25.7, 31.9, -18.1], [-106.5, -42.3, 12.1], [-6.4, -21.3, -5.2], [173.9, -23.3, -33.8], [-6.4, 6.4, 4.9], [-65.1, 206.2, -38.7], [-0.1, -36.7, -22.5], [84.4, -7.6, -20.3], [-4.2, -6.2, 13.8], [-38.4, 112.2, -24.8], [2.9, -3.5, 20.7], [86.9, 0.6, -10.2]]}